Torsional profiles, calculated (isolated molecules, the rest relaxed at each angle, atoms numbered as in the SMILES, hydrogens last, ±0.4 kJ/mol)

**C=CC[SiH2]C**

C1-C2-C3-Si4 angle (degrees): torsional energy (kJ/mol)
0: 8.5
30: 8.2
60: 6.7
90: 1.1
120: 1.0
150: 8.2
180: 15.2
210: 8.2
240: 1.0
270: 1.1
300: 6.7
330: 8.2

**C/C=C/c1cccs1**

C2-C3-C4-C5 angle (degrees): torsional energy (kJ/mol)
0: 4.9
30: 5.6
60: 11.1
90: 16.4
120: 11.5
150: 3.1
180: 0.0
210: 3.1
240: 11.5
270: 16.4
300: 11.1
330: 5.6

**CP(C)[C@@H]1CCN=N1**

C1-P2-C4-C5 angle (degrees): torsional energy (kJ/mol)
0: 22.1
30: 10.8
60: 11.7
90: 21.5
120: 20.9
150: 4.1
180: 1.2
210: 11.6
240: 13.5
270: 4.4
300: 8.3
330: 21.8

**Cl/C=C/Oc1ccccc1**

C2-C3-O4-C5 angle (degrees): torsional energy (kJ/mol)
0: 2.5
30: 6.5
60: 11.4
90: 9.1
120: 2.4
150: 0.0
180: 3.8
210: 0.0
240: 2.4
270: 9.1
300: 11.4
330: 6.5

**CC#C[C@@](C)(O)OC**

C3-C4-O7-C8 angle (degrees): torsional energy (kJ/mol)
0: 15.5
30: 9.9
60: 5.5
90: 13.6
120: 21.2
150: 10.8
180: 3.7
210: 12.1
240: 20.2
270: 8.9
300: 0.0
330: 8.0

**C#CCC(=O)F**

C2-C3-C4-O5 angle (degrees): torsional energy (kJ/mol)
0: 0.0
30: 3.2
60: 7.3
90: 4.9
120: 2.4
150: 3.6
180: 5.3
210: 3.6
240: 2.4
270: 4.9
300: 7.3
330: 3.2